Tautomeric equilibria, computed (isolated molecules, 298.15 K, machine-learned potential, ±3 kJ/mol)

tautomer A	tautomer B	ΔH (A to B) (kJ/mol)	ΔG (A to B) (kJ/mol)
CC(C)(C)C(N=C(O)c1ccccc1)C(=O)O	CC(C)(C)C(NC(=O)c1ccccc1)C(=O)O	-55	-57
CC(C)(C)C(NC(=O)c1ccccc1)=C(O)O	CC(C)(C)C(NC(=O)c1ccccc1)C(=O)O	-94	-97
CC(C)(C)C(N=C(O)c1ccccc1)=C(O)O	CC(C)(C)C(NC(=O)c1ccccc1)C(=O)O	-152	-152